# Computed bond lengths and angles (gas phase, atoms numbered as in the SMILES, hydrogens last)

## CC(=O)N[C@@H]1N[C@H]1P(C)C

| bond | length (Å) |
| --- | --- |
| C1-C2 | 1.507 |
| C2=O3 | 1.219 |
| C2-N4 | 1.359 |
| N4-C5 | 1.424 |
| C5-N6 | 1.448 |
| N6-C7 | 1.486 |
| C7-P8 | 1.819 |
| P8-C9 | 1.836 |
| P8-C10 | 1.833 |
| C7-C5 | 1.481 |
| C1-H11 | 1.086 |
| C1-H12 | 1.087 |
| C1-H13 | 1.088 |
| N4-H14 | 1.004 |
| C5-H15 | 1.082 |
| N6-H16 | 1.015 |
| C7-H17 | 1.085 |
| C9-H18 | 1.091 |
| C9-H19 | 1.089 |
| C9-H20 | 1.089 |
| C10-H21 | 1.089 |
| C10-H22 | 1.091 |
| C10-H23 | 1.089 |

| angle | value (degrees) |
| --- | --- |
| C1-C2-O3 | 122.5 |
| C1-C2-N4 | 116.0 |
| O3-C2-N4 | 121.6 |
| C2-N4-C5 | 120.4 |
| N4-C5-N6 | 113.9 |
| N4-C5-C7 | 120.1 |
| N6-C5-C7 | 61.0 |
| C5-N6-C7 | 60.6 |
| N6-C7-P8 | 120.2 |
| N6-C7-C5 | 58.4 |
| P8-C7-C5 | 117.1 |
| C7-P8-C9 | 99.7 |
| C7-P8-C10 | 97.8 |
| C9-P8-C10 | 100.0 |

## NC[C@@H](CCl)CC1CCC1

| bond | length (Å) |
| --- | --- |
| N1-C2 | 1.463 |
| C2-C3 | 1.526 |
| C3-C4 | 1.519 |
| C4-Cl5 | 1.798 |
| C3-C6 | 1.526 |
| C6-C7 | 1.516 |
| C7-C8 | 1.551 |
| C8-C9 | 1.543 |
| C9-C10 | 1.543 |
| C10-C7 | 1.546 |
| N1-H11 | 1.011 |
| N1-H12 | 1.013 |
| C2-H13 | 1.095 |
| C2-H14 | 1.088 |
| C3-H15 | 1.096 |
| C4-H16 | 1.085 |
| C4-H17 | 1.086 |
| C6-H18 | 1.094 |
| C6-H19 | 1.095 |
| C7-H20 | 1.094 |
| C8-H21 | 1.088 |
| C8-H22 | 1.091 |
| C9-H23 | 1.087 |
| C9-H24 | 1.089 |
| C10-H25 | 1.091 |
| C10-H26 | 1.088 |

| angle | value (degrees) |
| --- | --- |
| N1-C2-C3 | 111.2 |
| C2-C3-C4 | 112.0 |
| C2-C3-C6 | 112.3 |
| C4-C3-C6 | 111.4 |
| C3-C4-Cl5 | 112.5 |
| C3-C6-C7 | 115.4 |
| C6-C7-C8 | 120.8 |
| C6-C7-C10 | 117.0 |
| C8-C7-C10 | 87.7 |
| C7-C8-C9 | 88.5 |
| C8-C9-C10 | 88.1 |
| C9-C10-C7 | 88.7 |

## COC(=O)n1ncnc1Oc1cncc(C(C)=O)c1

| bond | length (Å) |
| --- | --- |
| C1-O2 | 1.436 |
| O2-C3 | 1.321 |
| C3=O4 | 1.197 |
| C3-N5 | 1.409 |
| N5:N6 | 1.376 |
| N6:C7 | 1.306 |
| C7:N8 | 1.372 |
| N8:C9 | 1.302 |
| C9-O10 | 1.327 |
| O10-C11 | 1.388 |
| C11:C12 | 1.390 |
| C12:N13 | 1.330 |
| N13:C14 | 1.336 |
| C14:C15 | 1.393 |
| C15-C16 | 1.496 |
| C16-C17 | 1.505 |
| C16=O18 | 1.213 |
| C15:C19 | 1.393 |
| C9:N5 | 1.366 |
| C19:C11 | 1.378 |
| C1-H20 | 1.082 |
| C1-H21 | 1.086 |
| C1-H22 | 1.086 |
| C7-H23 | 1.076 |
| C12-H24 | 1.082 |
| C14-H25 | 1.081 |
| C17-H26 | 1.090 |
| C17-H27 | 1.090 |
| C17-H28 | 1.085 |
| C19-H29 | 1.079 |

| angle | value (degrees) |
| --- | --- |
| C1-O2-C3 | 113.4 |
| O2-C3-O4 | 127.1 |
| O2-C3-N5 | 110.1 |
| O4-C3-N5 | 122.8 |
| C3-N5-N6 | 123.3 |
| C3-N5-C9 | 128.4 |
| N6-N5-C9 | 108.3 |
| N5-N6-C7 | 102.1 |
| N6-C7-N8 | 116.2 |
| C7-N8-C9 | 102.1 |
| N8-C9-O10 | 128.5 |
| N8-C9-N5 | 111.3 |
| O10-C9-N5 | 120.2 |
| C9-O10-C11 | 118.2 |

## C=CCC[C@@](N)(O)C=O

| bond | length (Å) |
| --- | --- |
| C1=C2 | 1.332 |
| C2-C3 | 1.498 |
| C3-C4 | 1.527 |
| C4-C5 | 1.525 |
| C5-N6 | 1.450 |
| C5-O7 | 1.407 |
| C5-C8 | 1.526 |
| C8=O9 | 1.207 |
| C1-H10 | 1.080 |
| C1-H11 | 1.082 |
| C2-H12 | 1.086 |
| C3-H13 | 1.092 |
| C3-H14 | 1.090 |
| C4-H15 | 1.093 |
| C4-H16 | 1.092 |
| N6-H17 | 1.012 |
| N6-H18 | 1.012 |
| O7-H19 | 0.967 |
| C8-H20 | 1.099 |

| angle | value (degrees) |
| --- | --- |
| C1-C2-C3 | 124.6 |
| C2-C3-C4 | 113.0 |
| C3-C4-C5 | 114.7 |
| C4-C5-N6 | 107.9 |
| C4-C5-O7 | 109.3 |
| C4-C5-C8 | 113.2 |
| N6-C5-O7 | 114.2 |
| N6-C5-C8 | 103.5 |
| O7-C5-C8 | 108.7 |
| C5-C8-O9 | 121.3 |

## O=C(Br)CC1CC1

| bond | length (Å) |
| --- | --- |
| O1=C2 | 1.179 |
| C2-Br3 | 1.977 |
| C2-C4 | 1.505 |
| C4-C5 | 1.500 |
| C5-C6 | 1.502 |
| C6-C7 | 1.504 |
| C7-C5 | 1.499 |
| C4-H8 | 1.092 |
| C4-H9 | 1.091 |
| C5-H10 | 1.080 |
| C6-H11 | 1.080 |
| C6-H12 | 1.079 |
| C7-H13 | 1.080 |
| C7-H14 | 1.078 |

| angle | value (degrees) |
| --- | --- |
| O1-C2-Br3 | 120.2 |
| O1-C2-C4 | 128.4 |
| Br3-C2-C4 | 111.4 |
| C2-C4-C5 | 112.4 |
| C4-C5-C6 | 118.4 |
| C4-C5-C7 | 118.7 |
| C6-C5-C7 | 60.1 |
| C5-C6-C7 | 59.8 |
| C6-C7-C5 | 60.0 |

## C[C@@H]1CC[C@@H]2C[C@@](CC(=O)O)(C(C)(C)C[Si](C)(C)C)C[C@@H]21

| bond | length (Å) |
| --- | --- |
| C1-C2 | 1.520 |
| C2-C3 | 1.528 |
| C3-C4 | 1.527 |
| C4-C5 | 1.541 |
| C5-C6 | 1.539 |
| C6-C7 | 1.545 |
| C7-C8 | 1.554 |
| C8-C9 | 1.502 |
| C9=O10 | 1.206 |
| C9-O11 | 1.352 |
| C7-C12 | 1.578 |
| C12-C13 | 1.535 |
| C12-C14 | 1.533 |
| C12-C15 | 1.545 |
| C15-Si16 | 1.887 |
| Si16-C17 | 1.872 |
| Si16-C18 | 1.872 |
| Si16-C19 | 1.873 |
| C7-C20 | 1.545 |
| C20-C21 | 1.536 |
| C21-C2 | 1.542 |
| C21-C5 | 1.558 |
| C1-H22 | 1.090 |
| C1-H23 | 1.091 |
| C1-H24 | 1.090 |
| C2-H25 | 1.096 |
| C3-H26 | 1.090 |
| C3-H27 | 1.095 |
| C4-H28 | 1.092 |
| C4-H29 | 1.090 |
| C5-H30 | 1.089 |
| C6-H31 | 1.091 |
| C6-H32 | 1.091 |
| C8-H33 | 1.088 |
| C8-H34 | 1.089 |
| O11-H35 | 0.966 |
| C13-H36 | 1.091 |
| C13-H37 | 1.091 |
| C13-H38 | 1.089 |
| C14-H39 | 1.089 |
| C14-H40 | 1.088 |
| C14-H41 | 1.089 |
| C15-H42 | 1.097 |
| C15-H43 | 1.096 |
| C17-H44 | 1.091 |
| C17-H45 | 1.091 |
| C17-H46 | 1.091 |
| C18-H47 | 1.090 |
| C18-H48 | 1.091 |
| C18-H49 | 1.092 |
| C19-H50 | 1.092 |
| C19-H51 | 1.089 |
| C19-H52 | 1.092 |
| C20-H53 | 1.091 |
| C20-H54 | 1.088 |
| C21-H55 | 1.090 |

| angle | value (degrees) |
| --- | --- |
| C1-C2-C3 | 115.4 |
| C1-C2-C21 | 116.0 |
| C3-C2-C21 | 103.1 |
| C2-C3-C4 | 102.4 |
| C3-C4-C5 | 104.2 |
| C4-C5-C6 | 113.0 |
| C4-C5-C21 | 105.6 |
| C6-C5-C21 | 105.9 |
| C5-C6-C7 | 108.2 |
| C6-C7-C8 | 109.5 |
| C6-C7-C12 | 113.1 |
| C6-C7-C20 | 101.2 |
| C8-C7-C12 | 107.5 |
| C8-C7-C20 | 111.6 |